Electron affinities of radicals, computed (gas phase, 298.15 K, ±3 kJ/mol)

radical	anion	electron affinity (kJ/mol)
[CH2]S(=O)(=O)c1cccc(C(=O)OCC#N)c1	[CH2-]S(=O)(=O)c1cccc(C(=O)OCC#N)c1	261
CS(=O)(=O)c1cccc(C(=O)O[CH]C#N)c1	CS(=O)(=O)c1cccc(C(=O)O[CH-]C#N)c1	209